**Bond dissociation enthalpy by substituent, computed (gas phase, 298.15 K, ±2 kJ/mol)**

substituent	molecule	product	bond dissociation enthalpy (kJ/mol)
ethynyl	C#CCSCC(C)(C)C	C#C[CH]SCC(C)(C)C + [H]	344
isopropyl	CC(C)CSCC(C)(C)C	CC(C)[CH]SCC(C)(C)C + [H]	388
ethyl	CCCSCC(C)(C)C	CC[CH]SCC(C)(C)C + [H]	387
4-nitrophenyl	CC(C)(C)CSCc1ccc([N+](=O)[O-])cc1	CC(C)(C)CS[CH]c1ccc([N+](=O)[O-])cc1 + [H]	341
hydroxy	CC(C)(C)CSCO	CC(C)(C)CS[CH]O + [H]	388
trifluoromethyl	CC(C)(C)CSCC(F)(F)F	CC(C)(C)CS[CH]C(F)(F)F + [H]	391
hydroxymethyl	CC(C)(C)CSCCO	CC(C)(C)CS[CH]CO + [H]	393
methoxycarbonyl	COC(=O)CSCC(C)(C)C	COC(=O)[CH]SCC(C)(C)C + [H]	359

substituent	molecule	product	bond dissociation enthalpy (kJ/mol)
bromo	C#Cc1ccc(Br)nc1	C#Cc1[c]cc(Br)nc1 + [H]	476
mercapto	C#Cc1ccc(S)nc1	C#Cc1[c]cc(S)nc1 + [H]	475
nitro	C#Cc1ccc([N+](=O)[O-])nc1	C#Cc1[c]cc([N+](=O)[O-])nc1 + [H]	479
phenyl	C#Cc1ccc(-c2ccccc2)nc1	C#Cc1[c]cc(-c2ccccc2)nc1 + [H]	474
chloro	C#Cc1ccc(Cl)nc1	C#Cc1[c]cc(Cl)nc1 + [H]	477
formyl	C#Cc1ccc(C=O)nc1	C#Cc1[c]cc(C=O)nc1 + [H]	475
methylthio	C#Cc1ccc(SC)nc1	C#Cc1[c]cc(SC)nc1 + [H]	475
hydroxymethyl	C#Cc1ccc(CO)nc1	C#Cc1[c]cc(CO)nc1 + [H]	476

substituent	molecule	product	bond dissociation enthalpy (kJ/mol)
H	CC(=O)Cc1ccc(C#N)cc1	[CH2]C(=O)Cc1ccc(C#N)cc1 + [H]	403
chloromethyl	N#Cc1ccc(CC(=O)CCCl)cc1	N#Cc1ccc(CC(=O)[CH]CCl)cc1 + [H]	390
bromo	N#Cc1ccc(CC(=O)CBr)cc1	N#Cc1ccc(CC(=O)[CH]Br)cc1 + [H]	382
hydroxy	N#Cc1ccc(CC(=O)CO)cc1	N#Cc1ccc(CC(=O)[CH]O)cc1 + [H]	336
propargyl	C#CCCC(=O)Cc1ccc(C#N)cc1	C#CC[CH]C(=O)Cc1ccc(C#N)cc1 + [H]	389
formyl	N#Cc1ccc(CC(=O)CC=O)cc1	N#Cc1ccc(CC(=O)[CH]C=O)cc1 + [H]	380